Conformers (computed, gas phase, atoms numbered as in the SMILES, hydrogens last, machine-learned potential, ±0.004 eV)

COC(=O)CN(C)C(=O)Cc1cccs1

{"conformer": "1", "shape": "C1-O2-C3-O4 -2°; O2-C3-C5-N6 -176°; C3-C5-N6-C7 -75°; C5-N6-C8-O9 -169°; N6-C8-C10-C11 -77°", "relative_energy_ev": 0.000}
{"conformer": "2", "shape": "C1-O2-C3-O4 0°; O2-C3-C5-N6 -165°; C3-C5-N6-C7 -73°; C5-N6-C8-O9 -168°; N6-C8-C10-C11 -73°", "relative_energy_ev": 0.002}
{"conformer": "3", "shape": "C1-O2-C3-O4 -1°; O2-C3-C5-N6 -178°; C3-C5-N6-C7 -78°; C5-N6-C8-O9 10°; N6-C8-C10-C11 -71°", "relative_energy_ev": 0.004}
{"conformer": "4", "shape": "C1-O2-C3-O4 -3°; O2-C3-C5-N6 -1°; C3-C5-N6-C7 77°; C5-N6-C8-O9 167°; N6-C8-C10-C11 82°", "relative_energy_ev": 0.006}
{"conformer": "5", "shape": "C1-O2-C3-O4 -4°; O2-C3-C5-N6 -12°; C3-C5-N6-C7 87°; C5-N6-C8-O9 -8°; N6-C8-C10-C11 -82°", "relative_energy_ev": 0.034}

COCC(=O)N(C)CBr

{"conformer": "1", "shape": "C1-O2-C3-C4 -66°; O2-C3-C4-O5 126°; C3-C4-N6-C7 -174°; C4-N6-C8-Br9 -82°", "relative_energy_ev": 0.000}
{"conformer": "2", "shape": "C1-O2-C3-C4 66°; O2-C3-C4-O5 -126°; C3-C4-N6-C7 -177°; C4-N6-C8-Br9 -99°", "relative_energy_ev": 0.040}
{"conformer": "3", "shape": "C1-O2-C3-C4 66°; O2-C3-C4-O5 -122°; C3-C4-N6-C7 17°; C4-N6-C8-Br9 -90°", "relative_energy_ev": 0.048}
{"conformer": "4", "shape": "C1-O2-C3-C4 -76°; O2-C3-C4-O5 3°; C3-C4-N6-C7 -171°; C4-N6-C8-Br9 -83°", "relative_energy_ev": 0.075}